## Computed geometry and vibrations (gas phase, Å, at the energy minimum)

### O=Cc1cccc(C(=O)OCCl)c1, C9H7ClO3

Vibrational wavenumbers, cm⁻¹: 30, 45, 80, 99, 131, 178, 226, 234, 292, 342, 418, 428, 437, 494, 524, 654, 690, 710, 748, 772, 799, 835, 883, 939, 969, 1016, 1016, 1027, 1027, 1044, 1107, 1126, 1181, 1203, 1299, 1306, 1319, 1350, 1380, 1410, 1475, 1487, 1521, 1634, 1656, 1759, 1800, 2943, 3127, 3189, 3197, 3209, 3210, 3224
Zero-point energy: 378.0 kJ/mol
Entropy at 298.15 K (vibrations below 60 cm^-1 counted as 60): 454.7 J/(mol K)
Rotational constants (GHz): 1.975, 0.292, 0.268

20
O=Cc1cccc(C(=O)OCCl)c1 C9H7ClO3
O 2.1990 -3.4596 -2.0811
C 1.1864 -2.9380 -1.6761
C 1.1435 -1.6093 -1.0253
C 2.3150 -0.8678 -0.8520
C 2.2622 0.3720 -0.2353
C 1.0440 0.8796 0.2120
C -0.1240 0.1408 0.0377
C -1.4468 0.6262 0.4987
O -2.4735 0.0096 0.4073
O -1.3712 1.8735 1.0366
C -2.5749 2.3744 1.5583
Cl -2.8154 1.8310 3.2318
C -0.0724 -1.1066 -0.5824
H 0.2095 -3.4432 -1.7721
H 3.2485 -1.2837 -1.2043
H 3.1652 0.9483 -0.0970
H 0.9983 1.8429 0.6966
H -2.4820 3.4517 1.5735
H -3.4241 2.0298 0.9807
H -0.9873 -1.6714 -0.7075

### O=Cc1cccc(C(=O)OCS)c1, C9H8O3S

Vibrational wavenumbers, cm⁻¹: 32, 50, 94, 101, 139, 180, 223, 234, 280, 308, 352, 420, 428, 434, 496, 520, 655, 691, 708, 727, 762, 794, 834, 836, 894, 939, 968, 998, 1015, 1016, 1026, 1073, 1106, 1131, 1181, 1211, 1302, 1313, 1319, 1350, 1373, 1409, 1467, 1478, 1520, 1634, 1656, 1758, 1774, 2716, 2940, 3110, 3183, 3189, 3195, 3209, 3222
Zero-point energy: 400.6 kJ/mol
Entropy at 298.15 K (vibrations below 60 cm^-1 counted as 60): 459.3 J/(mol K)
Rotational constants (GHz): 1.988, 0.296, 0.269

21
O=Cc1cccc(C(=O)OCS)c1 C9H8O3S
O 0.8593 -1.6387 4.3864
C 0.9808 -0.8317 3.4943
C 0.2985 -0.9350 2.1852
C -0.5495 -2.0108 1.9113
C -1.1829 -2.0938 0.6814
C -0.9777 -1.1056 -0.2795
C -0.1339 -0.0318 -0.0053
C 0.1144 1.0530 -0.9880
O 0.8651 1.9792 -0.8000
O -0.5995 0.8969 -2.1169
C -0.3918 1.9152 -3.1002
S 1.1333 1.7321 -4.0312
C 0.5062 0.0507 1.2297
H 1.6284 0.0543 3.6147
H -0.6951 -2.7634 2.6735
H -1.8397 -2.9237 0.4644
H -1.4680 -1.1649 -1.2394
H -0.4254 2.8895 -2.6246
H -1.2084 1.7999 -3.8036
H 1.9256 2.2385 -3.0808
H 1.1600 0.8901 1.4287

### BrC/C=C/c1cccc(Br)c1, C9H8Br2

Vibrational wavenumbers, cm⁻¹: 14, 50, 80, 120, 168, 191, 267, 280, 319, 347, 439, 453, 544, 604, 645, 691, 699, 791, 832, 864, 904, 917, 923, 986, 996, 1013, 1088, 1098, 1120, 1167, 1190, 1232, 1234, 1304, 1325, 1342, 1349, 1447, 1488, 1516, 1611, 1640, 1701, 3103, 3144, 3166, 3180, 3191, 3194, 3205, 3218
Zero-point energy: 373.2 kJ/mol
Entropy at 298.15 K (vibrations below 60 cm^-1 counted as 60): 451.3 J/(mol K)
Rotational constants (GHz): 1.873, 0.136, 0.130

19
BrC/C=C/c1cccc(Br)c1 C9H8Br2
Br 4.4014 0.7956 -1.4816
C 3.4408 0.6574 0.2244
C 2.1214 0.0183 0.0214
C 0.9697 0.6707 0.2182
C -0.3780 0.1151 0.0578
C -0.6240 -1.1184 -0.5557
C -1.9181 -1.6014 -0.6714
C -2.9990 -0.8703 -0.1837
C -2.7508 0.3549 0.4155
Br -4.1970 1.3713 1.0817
C -1.4622 0.8545 0.5373
H 3.3577 1.6705 0.6027
H 4.0998 0.0712 0.8562
H 2.1312 -1.0172 -0.2951
H 1.0134 1.7052 0.5435
H 0.1959 -1.6968 -0.9563
H -2.0957 -2.5535 -1.1509
H -4.0088 -1.2408 -0.2724
H -1.2979 1.8138 1.0084